One bond to hydrogen stretched or pressed: calculated positions (Å) and forces (eV/Å, ±0.009); atoms in the order of the SMILES, hydrogens last

molecule,bond,relaxed length (Å),length (Å),"force on H, away from its neighbour (eV/Å)",energy above the relaxed shape (eV)
C/C=C/N(C)Cc1ccc(C(F)(F)F)cc1,C1–H19,1.089,1.307,-3.937,0.525

C/C=C/N(C)Cc1ccc(C(F)(F)F)cc1:

atom,x (Å),y (Å),z (Å),Fx (eV/Å),Fy (eV/Å),Fz (eV/Å)
C1,4.087,-1.598,2.868,-0.768,-3.092,-0.825
C2,3.064,-0.649,2.326,-0.025,-0.245,-0.050
C3,2.058,-1.044,1.535,-0.051,0.018,-0.047
N4,1.120,-0.234,0.895,0.008,-0.002,0.018
C5,1.143,1.167,1.254,0.028,0.016,-0.024
C6,-0.220,-0.794,0.840,-0.001,-0.005,-0.009
C7,-1.032,-0.226,-0.298,-0.029,0.000,0.022
C8,-2.352,0.164,-0.103,0.034,-0.013,0.013
C9,-3.112,0.656,-1.160,-0.038,0.016,0.004
C10,-2.542,0.765,-2.419,0.032,-0.022,-0.020
C11,-3.342,1.262,-3.583,-0.015,0.007,-0.033
F12,-3.658,0.267,-4.427,0.007,0.018,0.022
F13,-2.665,2.169,-4.301,-0.001,-0.013,0.015
F14,-4.490,1.832,-3.205,-0.001,-0.002,-0.004
C15,-1.218,0.382,-2.627,-0.017,0.012,-0.002
C16,-0.470,-0.109,-1.570,0.023,0.007,-0.005
H17,4.143,-1.540,3.956,-0.054,-0.196,-0.055
H18,5.083,-1.371,2.484,-0.033,-0.200,-0.064
H19,3.804,-2.832,2.543,0.868,3.712,0.984
H20,3.179,0.398,2.576,0.036,-0.017,0.028
H21,1.945,-2.098,1.304,0.017,0.016,0.020
H22,0.404,1.700,0.660,0.001,0.000,0.005
H23,0.925,1.322,2.319,-0.002,0.002,0.012
H24,2.125,1.585,1.038,-0.026,-0.011,-0.002
H25,-0.761,-0.640,1.784,-0.001,0.003,0.001
H26,-0.122,-1.872,0.703,0.006,0.002,0.000
H27,-2.792,0.089,0.883,0.000,0.000,-0.002
H28,-4.135,0.963,-1.001,0.004,-0.005,-0.002
H29,-0.778,0.476,-3.610,-0.003,-0.001,0.003
H30,0.564,-0.391,-1.715,0.002,-0.007,-0.005